Calculated positions (nm), displacements from the relaxed shape (nm), forces (kJ/mol/nm, ±9) and work on the way back, half of force times distance (kJ/mol), distorted molecules. Atoms in the order of the SMILES, hydrogens last

**CC1=C[C@@H]1P(C)C**

Positions:
C1 0.1428 -0.2369 -0.0870
C2 0.1228 -0.0898 -0.0984
C3 0.1638 0.0264 -0.1314
C4 0.0241 0.0212 -0.0712
P5 -0.0005 0.0732 0.1054
C6 -0.0752 0.2419 0.0722
C7 -0.1534 -0.0206 0.1390
H8 0.1320 -0.2673 0.0135
H9 0.2395 -0.2678 -0.1323
H10 0.0631 -0.2904 -0.1497
H11 0.2360 0.0918 -0.1737
H12 -0.0657 0.0254 -0.1317
H13 -0.0007 0.3072 0.0385
H14 -0.1537 0.2322 0.0016
H15 -0.1180 0.2777 0.1639
H16 -0.2286 -0.0104 0.0580
H17 -0.1340 -0.1230 0.1480
H18 -0.2029 0.0135 0.2331

Displacements:
C1 0.0001 0.0009 0.0029
C2 -0.0012 0.0023 0.0009
C3 0.0013 -0.0004 0.0001
C4 -0.0014 0.0031 -0.0037
P5 0.0011 0.0011 0.0006
C6 -0.0005 0.0042 0.0000
C7 0.0040 -0.0009 0.0001
H8 -0.0037 0.0024 -0.0006
H9 0.0000 0.0001 -0.0028
H10 -0.0012 -0.0010 -0.0044
H11 0.0009 -0.0021 -0.0004
H12 -0.0036 -0.0030 0.0007
H13 -0.0037 0.0018 0.0018
H14 0.0004 -0.0005 0.0041
H15 -0.0024 -0.0010 -0.0006
H16 0.0018 -0.0043 -0.0008
H17 0.0016 0.0029 -0.0009
H18 -0.0019 -0.0015 0.0006

Forces:
C1 -547 -74 -2556
C2 -86 -1350 165
C3 -345 735 -268
C4 435 -250 1057
P5 47 507 -707
C6 -134 -1713 1070
C7 -1512 1537 82
H8 45 -462 1033
H9 -502 248 604
H10 882 719 939
H11 300 233 -148
H12 -84 191 -346
H13 1000 948 -477
H14 -707 -14 -843
H15 -93 308 451
H16 383 114 303
H17 462 -1485 240
H18 456 -192 -600

Work:
C1 3.8
C2 1.4
C3 0.4
C4 2.6
P5 -0.1
C6 3.6
C7 3.7
H8 0.9
H9 0.8
H10 3.0
H11 0.1
H12 0.3
H13 1.4
H14 1.9
H15 0.2
H16 0.0
H17 1.9
H18 0.5

Sum of the work: 26.3 kJ/mol. Energy above the relaxed shape: 26.3 kJ/mol

**C=C[C@@H]1CC[C@@H]([C@H]2CO2)C1**

Positions:
C1 0.1698 -0.1176 0.3080
C2 0.0923 -0.0208 0.2514
C3 0.0636 -0.0134 0.1035
C4 0.1071 0.1172 0.0337
C5 0.0344 0.1122 -0.1035
C6 -0.0993 0.0434 -0.0731
C7 -0.1529 -0.0499 -0.1636
C8 -0.1044 -0.0547 -0.3124
O9 -0.0555 -0.1463 -0.2218
C10 -0.0946 -0.0160 0.0654
H11 0.2164 -0.1880 0.2543
H12 0.1826 -0.1154 0.4098
H13 0.0419 0.0602 0.3062
H14 0.1176 -0.1022 0.0513
H15 0.0768 0.2038 0.0920
H16 0.2181 0.1219 0.0203
H17 0.0880 0.0416 -0.1560
H18 0.0294 0.2115 -0.1471
H19 -0.1776 0.1347 -0.0564
H20 -0.2480 -0.0844 -0.1472
H21 -0.0323 0.0213 -0.3477
H22 -0.1754 -0.0900 -0.3875
H23 -0.1421 0.0470 0.1453
H24 -0.1258 -0.1073 0.0766

Displacements:
C1 0.0051 -0.0018 0.0017
C2 0.0006 -0.0001 0.0032
C3 0.0023 0.0000 0.0011
C4 -0.0001 0.0012 -0.0012
C5 -0.0011 0.0008 -0.0038
C6 0.0038 -0.0079 -0.0043
C7 -0.0012 -0.0018 0.0074
C8 0.0036 -0.0049 -0.0021
O9 0.0019 -0.0006 -0.0053
C10 -0.0057 -0.0019 -0.0056
H11 0.0087 0.0084 0.0060
H12 -0.0007 0.0003 -0.0030
H13 -0.0078 0.0014 -0.0032
H14 0.0089 -0.0045 -0.0001
H15 0.0041 0.0024 -0.0020
H16 0.0026 -0.0012 -0.0056
H17 -0.0021 -0.0022 0.0098
H18 0.0006 0.0030 0.0014
H19 0.0005 0.0042 0.0081
H20 0.0012 0.0062 0.0024
H21 0.0032 -0.0017 -0.0035
H22 -0.0022 0.0008 -0.0012
H23 -0.0010 0.0012 -0.0008
H24 0.0051 0.0072 0.0021

Forces:
C1 -2819 3868 -338
C2 274 -687 -582
C3 -104 -930 -900
C4 663 -443 -314
C5 -393 365 2360
C6 -1716 4789 2596
C7 2545 -652 -5610
C8 -998 1389 965
O9 -437 -626 1260
C10 4061 4762 2032
H11 1450 -2389 -1957
H12 393 -94 2163
H13 400 -529 251
H14 -943 1299 674
H15 -107 108 143
H16 -849 38 150
H17 1357 -1010 -1779
H18 -145 -262 -389
H19 1259 -1957 -931
H20 -1920 -1226 376
H21 -443 -393 245
H22 235 -94 161
H23 190 -398 -841
H24 -1955 -4927 260

Work:
C1 11.0
C2 0.8
C3 0.6
C4 0.1
C5 4.1
C6 27.8
C7 21.7
C8 6.2
O9 3.6
C10 21.8
H11 9.6
H12 3.4
H13 2.3
H14 7.2
H15 0.2
H16 1.5
H17 9.0
H18 0.7
H19 7.6
H20 4.5
H21 0.8
H22 0.4
H23 0.0
H24 22.4

Sum of the work: 167.3 kJ/mol. Energy above the relaxed shape: 167.7 kJ/mol

**COCC(=O)/C=C\OC(C)=O**

Positions:
C1 0.1006 0.3333 0.0146
O2 0.1764 0.2131 0.0317
C3 0.0930 0.0760 0.0256
C4 0.0362 0.0656 0.1570
O5 0.0707 0.1289 0.2522
C6 -0.0465 -0.0632 0.2017
C7 -0.0774 -0.1498 0.1160
O8 -0.0567 -0.1443 -0.0339
C9 -0.1015 -0.2470 -0.0997
C10 -0.0520 -0.2112 -0.2394
O11 -0.1797 -0.3238 -0.0760
H12 0.0656 0.3391 0.1236
H13 0.0179 0.3334 -0.0435
H14 0.1691 0.4158 0.0137
H15 0.1405 0.0022 0.0083
H16 0.0071 0.0968 -0.0400
H17 -0.0716 -0.0757 0.3017
H18 -0.1352 -0.2431 0.1215
H19 0.0462 -0.2045 -0.2556
H20 -0.1077 -0.2843 -0.3080
H21 -0.1092 -0.1188 -0.2567

Displacements:
C1 0.0026 0.0008 -0.0204
O2 0.0065 0.0016 0.0106
C3 0.0043 -0.0225 -0.0024
C4 -0.0065 0.0008 -0.0123
O5 -0.0009 -0.0069 -0.0112
C6 -0.0087 -0.0061 0.0088
C7 0.0028 -0.0012 0.0107
O8 -0.0034 -0.0051 -0.0053
C9 -0.0010 -0.0066 0.0093
C10 0.0111 0.0024 0.0117
O11 -0.0177 0.0102 -0.0088
H12 0.0108 -0.0029 -0.0110
H13 -0.0008 -0.0053 -0.0032
H14 0.0002 0.0028 -0.0049
H15 -0.0058 -0.0120 0.0185
H16 0.0070 -0.0115 -0.0039
H17 -0.0074 -0.0026 0.0052
H18 0.0026 -0.0078 -0.0122
H19 0.0011 0.0007 0.0039
H20 -0.0080 0.0098 0.0057
H21 -0.0031 -0.0001 0.0259

Forces:
C1 1571 -1131 6196
O2 -151 -3420 -2118
C3 -5769 13550 1135
C4 -1064 -3257 4022
O5 219 1682 668
C6 2160 4442 -1132
C7 -2551 -4894 -5419
O8 1414 2502 5829
C9 4519 4768 -5368
C10 -5969 -2025 -1091
O11 -5040 -5654 2810
H12 -525 750 -1288
H13 -2036 -97 -2450
H14 323 172 -1002
H15 6489 -8654 -2854
H16 641 -418 -418
H17 -148 58 1478
H18 339 471 1019
H19 3510 340 -483
H20 1321 755 632
H21 749 61 -167

Work:
C1 61.6
O2 14.5
C3 166.2
C4 22.6
O5 9.6
C6 27.9
C7 29.6
O8 24.2
C9 43.0
C10 41.9
O11 -3.4
H12 -3.2
H13 -5.0
H14 -2.7
H15 -6.7
H16 -5.5
H17 -4.3
H18 7.6
H19 -1.1
H20 -0.2
H21 3.3

Sum of the work: 420.0 kJ/mol. Energy above the relaxed shape: 435.1 kJ/mol

**NC(=O)c1ccc(-c2ccc(Cl)cc2)cc1**

Positions:
N1 -0.2530 0.4291 0.0189
C2 -0.2790 0.3021 0.0659
O3 -0.3811 0.2806 0.1254
C4 -0.1771 0.1793 0.0404
C5 -0.0744 0.1999 -0.0657
C6 0.0065 0.1019 -0.0797
C7 -0.0023 -0.0212 -0.0049
C8 0.1008 -0.1290 -0.0177
C9 0.1473 -0.2019 0.0872
C10 0.2319 -0.3093 0.0635
C11 0.2796 -0.3422 -0.0581
Cl12 0.3804 -0.4735 -0.0839
C13 0.2361 -0.2667 -0.1702
C14 0.1414 -0.1680 -0.1530
C15 -0.0966 -0.0250 0.1000
C16 -0.1883 0.0748 0.1174
H17 -0.1518 0.4455 -0.0014
H18 -0.3085 0.5050 0.0466
H19 -0.0714 0.2934 -0.1222
H20 0.0906 0.1107 -0.1536
H21 0.1107 -0.1714 0.1854
H22 0.2737 -0.3658 0.1544
H23 0.2639 -0.2931 -0.2682
H24 0.1090 -0.1003 -0.2254
H25 -0.1069 -0.1151 0.1588
H26 -0.2631 0.0723 0.1939

Displacements:
N1 -0.0075 0.0028 -0.0020
C2 -0.0015 0.0001 -0.0021
O3 0.0012 0.0004 -0.0002
C4 0.0007 -0.0144 -0.0015
C5 0.0040 -0.0033 -0.0104
C6 -0.0041 0.0036 -0.0045
C7 -0.0047 -0.0033 -0.0067
C8 0.0039 0.0005 0.0016
C9 0.0019 0.0016 -0.0017
C10 -0.0018 -0.0004 -0.0064
C11 0.0056 -0.0011 0.0010
Cl12 -0.0028 -0.0005 0.0000
C13 0.0085 0.0027 -0.0018
C14 0.0019 -0.0040 -0.0052
C15 0.0014 0.0017 0.0013
C16 -0.0009 -0.0026 -0.0007
H17 -0.0020 -0.0043 -0.0038
H18 -0.0021 0.0044 -0.0035
H19 -0.0004 0.0026 -0.0040
H20 0.0025 0.0032 -0.0036
H21 -0.0049 0.0057 -0.0040
H22 0.0023 -0.0005 0.0006
H23 0.0046 0.0034 -0.0003
H24 0.0077 0.0095 0.0078
H25 0.0009 0.0020 0.0015
H26 0.0034 0.0020 0.0025

Forces:
N1 3508 -1803 -1098
C2 618 -916 -164
O3 -904 -434 599
C4 -243 7007 -3578
C5 -4948 2911 2863
C6 4722 -4629 -1880
C7 269 754 1425
C8 -848 161 -2943
C9 -530 267 580
C10 1158 -1028 3779
C11 -968 1236 -1965
Cl12 868 -966 -44
C13 -873 -40 816
C14 656 503 3316
C15 1262 -2026 -1255
C16 -364 -1257 1557
H17 -1645 215 233
H18 -708 661 529
H19 10 -496 219
H20 -795 -231 677
H21 492 -479 -61
H22 -790 744 -1455
H23 568 -323 -891
H24 -429 329 -1538
H25 212 -95 81
H26 -301 -65 200

Work:
N1 14.6
C2 0.3
O3 0.7
C4 47.9
C5 29.6
C6 13.8
C7 6.7
C8 4.0
C9 0.8
C10 12.9
C11 4.4
Cl12 1.0
C13 4.5
C14 9.0
C15 1.7
C16 -1.3
H17 -0.7
H18 -1.3
H19 1.1
H20 2.6
H21 2.4
H22 1.5
H23 -0.9
H24 6.1
H25 -0.1
H26 0.3

Sum of the work: 161.5 kJ/mol. Energy above the relaxed shape: 161.6 kJ/mol